Enthalpies of homolysis of CC(C)CCCCc1ccccc1, computed (isolated molecules, 298.15 K, from a machine-learned potential, ±0.02 eV):

bond	radicals formed	enthalpy of homolysis (eV)
C-C	methyl radical ([CH3]) + C[CH]CCCCc1ccccc1	3.812
C-C	isopropyl radical (C[CH]C) + [CH2]CCCc1ccccc1	3.771
C-C	[CH2]C(C)C + [CH2]CCc1ccccc1	3.849
C-C	[CH2]CC(C)C + [CH2]Cc1ccccc1	3.875
C-C	[CH2]CCC(C)C + benzyl radical ([CH2]c1ccccc1)	3.350
C-C	[CH2]CCCC(C)C + phenyl radical ([c]1ccccc1)	4.454
C-H	[CH2]C(C)CCCCc1ccccc1 + hydrogen atom ([H])	4.411
C-H	C[C](C)CCCCc1ccccc1 + hydrogen atom ([H])	4.177
C-H	CC(C)[CH]CCCc1ccccc1 + hydrogen atom ([H])	4.260
C-H	CC(C)C[CH]CCc1ccccc1 + hydrogen atom ([H])	4.224
C-H	CC(C)CC[CH]Cc1ccccc1 + hydrogen atom ([H])	4.288
C-H	CC(C)CCC[CH]c1ccccc1 + hydrogen atom ([H])	3.815
C-H	CC(C)CCCCc1[c]cccc1 + hydrogen atom ([H])	4.869
C-H	CC(C)CCCCc1c[c]ccc1 + hydrogen atom ([H])	4.875
C-H	CC(C)CCCCc1cc[c]cc1 + hydrogen atom ([H])	4.891